Geometry, calculated (gas phase, Å, at the energy minimum)

CP(C)c1ccnc(-c2ccc([N+](=O)[O-])cc2)n1, C12H12N3O2P:

30
C12H12N3O2P
C 3.49 0.53 -3.29
P 1.91 -0.35 -2.95
C 2.52 -1.71 -1.88
C 1.20 0.73 -1.65
C 1.45 2.10 -1.55
C 0.77 2.79 -0.56
N -0.09 2.20 0.27
C -0.27 0.89 0.10
C -1.22 0.21 1.01
C -1.44 -1.17 0.90
C -2.33 -1.80 1.75
C -3.00 -1.04 2.71
N -3.94 -1.71 3.61
O -4.09 -2.92 3.48
O -4.53 -1.02 4.43
C -2.80 0.32 2.83
C -1.90 0.95 1.98
N 0.34 0.13 -0.82
H 3.31 1.43 -3.88
H 4.03 0.79 -2.38
H 4.11 -0.13 -3.89
H 3.20 -1.35 -1.11
H 1.67 -2.20 -1.42
H 3.04 -2.43 -2.51
H 2.14 2.60 -2.20
H 0.91 3.85 -0.43
H -0.91 -1.73 0.15
H -2.52 -2.86 1.69
H -3.34 0.87 3.59
H -1.72 2.01 2.05

Rotational constants (GHz): 1.015, 0.157, 0.138

C=C[C@H](C)CCF, C6H11F:

18
C6H11F
C -1.53 -1.66 -0.62
C -0.29 -1.23 -0.40
C 0.15 0.20 -0.52
C 1.28 0.32 -1.54
C 0.62 0.73 0.84
C -0.49 0.83 1.86
F -1.45 1.74 1.42
H -1.79 -2.70 -0.52
H -2.32 -0.97 -0.90
H 0.48 -1.94 -0.12
H -0.69 0.80 -0.85
H 2.15 -0.27 -1.23
H 0.96 -0.04 -2.52
H 1.60 1.36 -1.65
H 1.06 1.72 0.71
H 1.40 0.08 1.24
H -0.99 -0.13 1.99
H -0.12 1.18 2.82

Rotational constants (GHz): 3.143, 1.866, 1.389

COCNC(=O)CC(C)(C)C, C8H17NO2:

28
C8H17NO2
C 1.05 0.11 -3.25
O 0.58 1.44 -3.35
C -0.63 1.64 -2.68
N -0.52 1.57 -1.24
C -0.93 0.48 -0.52
O -1.44 -0.49 -1.04
C -0.75 0.61 0.98
C -0.01 -0.56 1.65
C 0.32 -0.15 3.08
C -0.89 -1.81 1.68
C 1.28 -0.87 0.89
H 1.32 -0.15 -2.22
H 1.94 0.04 -3.88
H 0.30 -0.60 -3.60
H -0.97 2.63 -2.96
H -1.37 0.89 -2.97
H -0.07 2.32 -0.76
H -1.74 0.71 1.42
H -0.21 1.54 1.20
H 0.99 0.72 3.09
H -0.58 0.11 3.63
H 0.82 -0.97 3.60
H -1.17 -2.12 0.68
H -0.36 -2.63 2.18
H -1.81 -1.62 2.24
H 1.85 -1.64 1.42
H 1.08 -1.23 -0.11
H 1.91 0.02 0.82

Rotational constants (GHz): 2.080, 0.559, 0.541

CO[C@H]1C=C1[C@H]1CO1, C6H8O2:

16
C6H8O2
C -1.60 -1.98 -0.95
O -0.73 -1.23 -0.14
C -0.10 -0.21 -0.87
C -0.74 1.14 -0.98
C 0.26 1.03 -0.15
C 1.14 1.57 0.87
C 1.60 0.68 1.95
O 2.47 1.05 0.88
H -2.00 -2.79 -0.34
H -2.43 -1.36 -1.31
H -1.08 -2.41 -1.81
H 0.52 -0.60 -1.67
H -1.52 1.74 -1.41
H 1.07 2.63 1.07
H 1.85 1.11 2.91
H 1.28 -0.35 1.93

Rotational constants (GHz): 4.700, 1.221, 1.063

CO[C@H]1C=C1[C@@H]1CO1, C6H8O2:

16
C6H8O2
C 1.08 -1.30 1.54
O 1.48 -1.36 0.18
C 1.28 -0.14 -0.46
C 0.94 -0.16 -1.90
C -0.03 0.16 -1.10
C -1.42 0.53 -0.87
C -1.76 1.43 0.23
O -2.01 0.04 0.34
H 1.64 -0.53 2.08
H 1.29 -2.26 1.98
H 0.01 -1.08 1.61
H 1.89 0.66 -0.03
H 1.31 -0.33 -2.90
H -2.08 0.49 -1.73
H -2.65 2.05 0.15
H -0.97 1.81 0.86

Rotational constants (GHz): 3.302, 1.631, 1.216

C=C[C@H](OC(=O)CC(=O)O)c1ccc(OC)cc1, C13H14O5:

32
C13H14O5
C 2.13 -1.44 -2.23
C 2.11 -0.45 -1.33
C 1.18 -0.36 -0.16
O 0.36 -1.55 -0.07
C 0.85 -2.56 0.64
O 1.91 -2.53 1.23
C -0.07 -3.75 0.58
C 0.17 -4.89 1.56
O -0.65 -5.76 1.69
O 1.32 -4.90 2.24
C 0.25 0.82 -0.24
C -0.49 1.07 -1.40
C -1.36 2.14 -1.46
C -1.50 2.99 -0.37
O -2.37 4.02 -0.53
C -2.52 4.91 0.56
C -0.76 2.76 0.79
C 0.10 1.67 0.84
H 1.45 -2.28 -2.16
H 2.83 -1.43 -3.05
H 2.79 0.38 -1.43
H 1.77 -0.29 0.76
H -1.10 -3.42 0.68
H 0.01 -4.18 -0.42
H 1.81 -4.08 2.02
H -0.38 0.41 -2.25
H -1.94 2.34 -2.35
H -1.58 5.41 0.79
H -2.90 4.40 1.44
H -3.25 5.65 0.23
H -0.85 3.41 1.65
H 0.67 1.49 1.75

Rotational constants (GHz): 0.846, 0.167, 0.154